# Calculated bond strengths of O=CCC(Cl)CC=O (gas phase, 298.15 K, ±0.5 kcal/mol)

| bond | radicals formed | bond dissociation enthalpy (kcal/mol) |
| --- | --- | --- |
| C-C | [CH2]C=O + O=CC[CH]Cl | 80.6 |
| C-C | [CH]=O (formyl radical) + [CH2]C(Cl)CC=O | 82.6 |
| C-Cl | O=CC[CH]CC=O + [Cl] (chlorine atom) | 82.9 |
| C-H | O=[C]CC(Cl)CC=O + [H] (hydrogen atom) | 89.5 |
| C-H | O=C[CH]C(Cl)CC=O + [H] (hydrogen atom) | 92.4 |
| C-H | O=CC[C](Cl)CC=O + [H] (hydrogen atom) | 95.7 |